**Geometry of Cc1cc(CN)on1, C5H8N2O, calculated (isolated molecules, Å, at the energy minimum)**

16
Cc1cc(CN)on1
C -1.1488 1.8416 2.0086
C -0.4709 1.1276 0.8919
C -0.0249 -0.2248 0.8401
C 0.5187 -0.3466 -0.3949
C 1.1560 -1.4729 -1.1393
N 0.4763 -1.8664 -2.3686
O 0.4188 0.8220 -1.0524
N -0.2156 1.7550 -0.2272
H -2.0913 1.3566 2.2569
H -0.5240 1.8369 2.9001
H -1.3473 2.8705 1.7226
H -0.0986 -0.9784 1.6032
H 2.1800 -1.1979 -1.3909
H 1.2087 -2.3318 -0.4728
H -0.4854 -2.1078 -2.1690
H 0.4485 -1.0835 -3.0083

Rotational constants (GHz): 6.230, 1.225, 1.098